# Reaction enthalpies from bond strengths, computed (isolated molecules, 298.15 K, bond dissociation enthalpies in kcal/mol, ±0.5 kcal/mol)

COC(=O)CC[SiH3] + C (methane) → COC(C)=O (methyl acetate) + CC[SiH3]; broken C-C in COC(=O)CC[SiH3] 91.4, C-H in C (methane) 104.7; formed C-C in COC(C)=O (methyl acetate) 94.5, C-H in CC[SiH3] 98.8; ΔH 196.1 - 193.3 = 2.8 kcal/mol